Computed positions (Å), molecules relaxed and distorted. Atoms in the order of the SMILES, hydrogens last

**N[C@@H](Cc1cccs1)[N+](=O)[O-]**

1.33 eV higher:
Positions:
N1 -1.58 0.03 -1.74
C2 -0.34 0.78 -1.54
C3 -0.15 1.39 -0.23
C4 -0.10 0.44 0.81
C5 1.10 -0.28 1.30
C6 0.82 -1.16 2.36
C7 -0.52 -1.29 2.64
S8 -1.46 -0.10 1.77
N9 0.95 -0.01 -1.86
O10 0.72 -1.27 -2.05
O11 1.99 0.62 -1.84
H12 -1.61 -0.70 -1.08
H13 -1.67 -0.41 -2.65
H14 -0.37 1.57 -2.40
H15 0.76 2.03 -0.15
H16 -1.13 2.01 -0.03
H17 2.05 -0.06 0.79
H18 1.60 -1.84 2.77
H19 -1.03 -1.96 3.24

Relaxed:
Positions:
N1 -1.55 0.04 -1.73
C2 -0.37 0.80 -1.61
C3 -0.18 1.42 -0.23
C4 -0.08 0.39 0.86
C5 1.05 -0.25 1.29
C6 0.79 -1.20 2.31
C7 -0.54 -1.27 2.64
S8 -1.47 -0.18 1.70
N9 0.91 -0.02 -1.91
O10 0.81 -1.22 -2.10
O11 1.96 0.61 -1.92
H12 -1.59 -0.69 -1.04
H13 -1.65 -0.37 -2.64
H14 -0.33 1.58 -2.38
H15 0.72 2.02 -0.24
H16 -1.04 2.08 -0.06
H17 2.03 -0.04 0.89
H18 1.55 -1.81 2.79
H19 -1.01 -1.90 3.37

**C=CCC(=O)/C=C/O**

Relaxed:
Positions:
C1 1.12 2.27 0.62
C2 1.28 1.34 -0.31
C3 1.52 -0.12 -0.01
C4 0.39 -0.97 -0.57
O5 0.58 -1.74 -1.49
C6 -0.93 -0.79 0.07
C7 -1.96 -1.54 -0.33
O8 -3.21 -1.50 0.16
H9 1.16 2.03 1.68
H10 0.95 3.31 0.36
H11 1.24 1.61 -1.35
H12 2.44 -0.46 -0.48
H13 1.58 -0.27 1.07
H14 -1.03 -0.06 0.86
H15 -1.86 -2.27 -1.13
H16 -3.26 -0.84 0.86

4.33 eV higher:
Positions:
C1 1.09 2.19 0.53
C2 1.25 1.36 -0.31
C3 1.50 -0.09 0.12
C4 0.39 -0.95 -0.56
O5 0.64 -1.66 -1.58
C6 -1.05 -0.80 0.08
C7 -2.01 -1.50 -0.29
O8 -3.25 -1.50 0.33
H9 1.19 2.09 1.80
H10 0.89 3.31 0.40
H11 1.20 1.51 -1.33
H12 2.56 -0.48 -0.45
H13 1.52 -0.15 1.07
H14 -1.01 -0.01 1.01
H15 -1.68 -2.29 -1.14
H16 -3.25 -0.85 0.81

**Cc1ccc([C@@H]2C(=O)OC[C@H]2OC(F)(F)F)cc1**

Relaxed:
Positions:
C1 -3.46 0.74 -2.79
C2 -2.42 0.42 -1.75
C3 -1.52 -0.63 -1.95
C4 -0.59 -0.95 -0.97
C5 -0.53 -0.24 0.23
C6 0.54 -0.60 1.23
C7 0.25 -0.01 2.61
O8 -0.52 -0.41 3.43
O9 1.00 1.11 2.79
C10 1.80 1.36 1.63
C11 1.87 0.05 0.88
O12 2.97 -0.70 1.43
C13 3.55 -1.57 0.60
F14 4.46 -2.25 1.26
F15 4.13 -0.96 -0.44
F16 2.67 -2.44 0.08
C17 -1.43 0.80 0.42
C18 -2.36 1.13 -0.56
H19 -4.39 0.22 -2.58
H20 -3.13 0.45 -3.79
H21 -3.68 1.81 -2.81
H22 -1.55 -1.20 -2.87
H23 0.10 -1.77 -1.14
H24 0.63 -1.68 1.32
H25 2.78 1.70 1.96
H26 1.32 2.13 1.02
H27 2.02 0.18 -0.19
H28 -1.42 1.36 1.35
H29 -3.05 1.95 -0.39

2.38 eV higher:
Positions:
C1 -3.39 0.80 -2.72
C2 -2.41 0.40 -1.76
C3 -1.53 -0.63 -1.96
C4 -0.58 -0.97 -0.97
C5 -0.46 -0.24 0.34
C6 0.59 -0.67 1.33
C7 0.24 -0.01 2.60
O8 -0.52 -0.36 3.40
O9 1.03 1.15 2.73
C10 1.78 1.37 1.62
C11 1.85 0.06 0.84
O12 2.93 -0.69 1.43
C13 3.51 -1.55 0.56
F14 4.50 -2.34 1.24
F15 4.17 -0.99 -0.41
F16 2.58 -2.55 0.08
C17 -1.42 0.81 0.43
C18 -2.38 1.09 -0.52
H19 -4.48 0.20 -2.61
H20 -3.17 0.50 -3.75
H21 -3.65 1.82 -2.80
H22 -1.54 -1.28 -2.90
H23 0.12 -1.82 -1.20
H24 0.57 -1.72 1.32
H25 2.80 1.61 1.96
H26 1.31 2.11 1.02
H27 2.07 0.19 -0.12
H28 -1.42 1.41 1.40
H29 -3.03 1.87 -0.38

**COC(=O)CC1CCC1**

5.30 eV higher:
Positions:
C1 2.29 -3.04 0.38
O2 1.77 -1.89 -0.58
C3 1.09 -1.01 0.07
O4 1.03 -1.06 1.31
C5 0.42 -0.09 -0.87
C6 -0.39 1.14 0.07
C7 -1.04 2.07 -0.72
C8 -2.20 1.97 0.27
C9 -1.72 0.48 0.58
H10 3.06 -2.59 1.01
H11 2.83 -3.57 -0.38
H12 1.81 -3.50 0.89
H13 -0.08 -0.55 -1.52
H14 1.28 0.40 -1.33
H15 0.27 1.57 0.81
H16 -0.72 2.99 -1.08
H17 -1.35 1.61 -1.76
H18 -3.13 1.95 -0.09
H19 -2.04 2.65 1.02
H20 -1.48 0.36 1.73
H21 -2.08 -0.33 0.05

Relaxed:
Positions:
C1 2.42 -2.97 0.27
O2 1.79 -1.97 -0.53
C3 1.14 -1.03 0.16
O4 1.07 -1.02 1.37
C5 0.52 0.00 -0.75
C6 -0.29 1.03 0.00
C7 -1.09 2.07 -0.81
C8 -2.20 1.97 0.25
C9 -1.61 0.61 0.67
H10 3.13 -2.52 0.95
H11 2.91 -3.64 -0.42
H12 1.67 -3.51 0.85
H13 -0.11 -0.53 -1.47
H14 1.32 0.46 -1.32
H15 0.34 1.53 0.74
H16 -0.63 3.04 -1.00
H17 -1.42 1.64 -1.76
H18 -3.24 2.00 -0.09
H19 -2.07 2.71 1.03
H20 -1.58 0.35 1.73
H21 -2.08 -0.21 0.12